**Conformers of CN[C@@H]1CN[C@@H]2[C@@H](CCO[C@H]2OC)C1, computed (gas phase, atoms numbered as in the SMILES, hydrogens last, from a machine-learned potential, ±0.4 kJ/mol)**

conformer: shape | relative energy (kJ/mol)
1: C1-N2-C3-C4 -65°; O10-C11-O12-C13 -69° | 0.0
2: C1-N2-C3-C4 -168°; O10-C11-O12-C13 -69° | 2.8
3: C1-N2-C3-C4 -63°; O10-C11-O12-C13 -61° | 3.3
4: C1-N2-C3-C4 73°; O10-C11-O12-C13 -61° | 11.0